**Reaction energies (computed, gas phase, 298.15 K, from a machine-learned potential, ±0.03 eV)**

reaction: ΔH (eV)
COC(=O)c1cccc(C2CC2)c1C#N + O -> CO + N#Cc1c(C(=O)O)cccc1C1CC1: 0.253
N#CCN=CCS + ClCl -> N#CCN=CC(S)Cl + Cl: -1.105
CN(CO)C(=O)CC=O -> CN(C=O)C(=O)CC=O + [H][H]: 0.374
CC(=O)C1CCN1 + O -> CC(O)(O)C1CCN1: -0.409
CC(=O)Nc1cccc2cc(F)[nH]c12 + ClCl -> CC(=O)Nc1ccc(Cl)c2cc(F)[nH]c12 + Cl: -1.289
CCCOc1cccc(C=O)c1 + ClCl -> CCCOc1ccc(Cl)c(C=O)c1 + Cl: -1.171
N#Cc1ccnc(C#N)c1 + O[N+](=O)[O-] -> N#Cc1cc(C#N)nc([N+](=O)[O-])c1 + O: -1.021
O=C(O)COCOCc1ccco1 + ClCl -> O=C(O)C(Cl)OCOCc1ccco1 + Cl: -1.202